A distorted molecule: calculated positions (Å) and forces (kcal/mol/Å, ±0.2); atoms in the order of the SMILES, hydrogens last

**CC#C/C=C\[N+](=O)[O-]**

Energy above the relaxed shape: 81.0 kcal/mol

Positions:
C1 1.214 -1.298 -2.047
C2 0.662 -0.325 -1.286
C3 -0.030 0.334 -0.460
C4 -0.826 1.243 0.188
C5 -1.050 1.215 1.464
N6 -0.700 0.248 2.460
O7 -1.224 0.171 3.733
O8 -0.201 -0.760 2.202
H9 0.611 -1.922 -2.933
H10 1.673 -2.437 -1.589
H11 2.131 -1.054 -2.801
H12 -1.096 2.214 -0.202
H13 -1.711 2.022 1.999

Forces:
C1 101.4 -179.2 -137.3
C2 -89.8 79.1 100.6
C3 69.4 -63.7 -97.3
C4 20.7 21.5 -12.8
C5 -72.8 70.2 128.7
N6 -96.6 -13.9 134.5
O7 12.1 79.6 -78.3
O8 90.3 -90.1 -88.1
H9 7.4 50.4 53.7
H10 -29.2 84.1 -5.7
H11 -42.5 5.1 49.5
H12 -6.2 -7.0 -19.1
H13 35.6 -36.1 -28.6